A relaxed molecule: calculated positions (Å); atoms in the order of the SMILES, hydrogens last

**CC#C[C@@H]1CCC=C1c1ccc([N+](=O)[O-])cc1**

Bonds of each atom but hydrogen, with their lengths:
C1: C2 1.459, H18 1.088, H19 1.089, H20 1.089
C2: C1 1.459, C3 1.208
C3: C2 1.208, C4 1.467
C4: C3 1.467, C5 1.545, C8 1.525, H21 1.091
C5: C4 1.545, C6 1.534, H22 1.091, H23 1.087
C6: C5 1.534, C7 1.502, H24 1.089, H25 1.093
C7: C6 1.502, C8 1.340, H26 1.081
C8: C4 1.525, C7 1.340, C9 1.466
C9: C8 1.466, C10 1.403, C17 1.399
C10: C9 1.403, C11 1.382, H27 1.080
C11: C10 1.382, C12 1.389, H28 1.078
C12: C11 1.389, N13 1.466, C16 1.385
N13: C12 1.466, O14 1.222, O15 1.222
O14: N13 1.222
O15: N13 1.222
C16: C12 1.385, C17 1.388, H29 1.077
C17: C9 1.399, C16 1.388, H30 1.080

{"atoms": ["C", "C", "C", "C", "C", "C", "C", "C", "C", "C", "C", "C", "N", "O", "O", "C", "C", "H", "H", "H", "H", "H", "H", "H", "H", "H", "H", "H", "H", "H"],
 "positions": [[0.674, 3.728, -2.065], [0.503, 2.281, -1.986], [0.364, 1.083, -1.917], [0.168, -0.368, -1.83], [-0.713, -0.908, -2.978], [-2.144, -0.86, -2.427], [-1.923, -0.989, -0.947], [-0.653, -0.739, -0.599], [-0.091, -0.74, 0.755], [-0.737, -1.416, 1.801], [-0.215, -1.418, 3.081], [0.972, -0.737, 3.316], [1.534, -0.737, 4.67], [2.568, -0.112, 4.856], [0.933, -1.36, 5.533], [1.646, -0.066, 2.309], [1.11, -0.076, 1.029], [1.617, 4.03, -1.613], [0.673, 4.062, -3.101], [-0.131, 4.242, -1.542], [1.144, -0.856, -1.819], [-0.436, -1.947, -3.162], [-0.578, -0.345, -3.898], [-2.777, -1.647, -2.834], [-2.628, 0.094, -2.652], [-2.721, -1.202, -0.25], [-1.647, -1.961, 1.6], [-0.7, -1.939, 3.891], [2.566, 0.447, 2.534], [1.619, 0.457, 0.239]]}